Computed acidities (isolated molecules, 298.15 K, ±2 kJ/mol)

O=C(O)COC(=O)NCc1ccccc1:

| ion formed | atom | deprotonation enthalpy (kJ/mol) |
| --- | --- | --- |
| O=C([O-])COC(=O)NCc1ccccc1 | O | 1393.8 |
| O=C(O)COC(=O)[N-]Cc1ccccc1 | N | 1416.8 |
| O=C(O)[CH-]OC(=O)NCc1ccccc1 | C | 1514.9 |

O=CCNC(=O)OCC(=O)O:

| ion formed | atom | deprotonation enthalpy (kJ/mol) |
| --- | --- | --- |
| O=CCNC(=O)OCC(=O)[O-] | O | 1387.9 |
| O=C[CH-]NC(=O)OCC(=O)O | C | 1395.7 |
| O=CC[N-]C(=O)OCC(=O)O | N | 1413.0 |
| O=CCNC(=O)O[CH-]C(=O)O | C | 1518.1 |

O=CCNC(=O)OCC=O:

| ion formed | atom | deprotonation enthalpy (kJ/mol) |
| --- | --- | --- |
| O=C[CH-]OC(=O)NCC=O | C | 1434.1 |
| O=CC[N-]C(=O)OCC=O | N | 1435.5 |
| O=C[CH-]NC(=O)OCC=O | C | 1447.4 |

O=CCNC(=O)OCCO:

| ion formed | atom | deprotonation enthalpy (kJ/mol) |
| --- | --- | --- |
| O=C[CH-]NC(=O)OCCO | C | 1449.4 |
| O=CC[N-]C(=O)OCCO | N | 1455.6 |
| O=CCNC(=O)OCC[O-] | O | 1514.4 |

O=CCNC(=O)OCCc1ccccc1:

| ion formed | atom | deprotonation enthalpy (kJ/mol) |
| --- | --- | --- |
| O=CC[N-]C(=O)OCCc1ccccc1 | N | 1458.4 |
| O=C[CH-]NC(=O)OCCc1ccccc1 | C | 1466.2 |

O=CCNC(=O)OCCl:

| ion formed | atom | deprotonation enthalpy (kJ/mol) |
| --- | --- | --- |
| O=CC[N-]C(=O)OCCl | N | 1440.9 |
| O=C[CH-]NC(=O)OCCl | C | 1447.7 |

O=CCNC(=O)OCO:

| ion formed | atom | deprotonation enthalpy (kJ/mol) |
| --- | --- | --- |
| O=CC[N-]C(=O)OCO | N | 1445.2 |
| O=C[CH-]NC(=O)OCO | C | 1454.1 |

O=CCNC(=O)OCS:

| ion formed | atom | deprotonation enthalpy (kJ/mol) |
| --- | --- | --- |
| O=CCNC(=O)OC[S-] | S | 1444.1 |
| O=CC[N-]C(=O)OCS | N | 1447.0 |
| O=C[CH-]NC(=O)OCS | C | 1456.4 |